# Reaction enthalpies from bond strengths (computed, isolated molecules, 298.15 K, bond dissociation enthalpies in kcal/mol, machine-learned potential, ±0.5 kcal/mol)

CC#CCN(C)C=O + Cl (hydrogen chloride) -> CC#CC(Cl)N(C)C=O + [H][H] (hydrogen): ΔH 15.4 kcal/mol
  broken: C-H in CC#CCN(C)C=O 81.7, Cl-H in Cl (hydrogen chloride) 103.0
  formed: C-Cl in CC#CC(Cl)N(C)C=O 65.2, H-H in [H][H] (hydrogen) 104.1

CC(=O)CCN(C=O)CO + S (hydrogen sulfide) -> O=CS + CC(=O)CCNCO: ΔH 17.5 kcal/mol
  broken: C-N in CC(=O)CCN(C=O)CO 97.1, S-H in S (hydrogen sulfide) 90.9
  formed: C-S in O=CS 73.9, N-H in CC(=O)CCNCO 96.6